Deprotonation enthalpies (calculated, isolated molecules, 298.15 K, ±1.9 kJ/mol)

**C#CCC[SiH3]**

ion formed,atom,deprotonation enthalpy (kJ/mol)
[C-]#CCC[SiH3],C,1577.6

**COC(=O)c1nc(OC)c[nH]1**

ion formed,atom,deprotonation enthalpy (kJ/mol)
COC(=O)c1nc(OC)c[n-]1,N,1425.3

**N#CC1CCCC(F)O1**

ion formed,atom,deprotonation enthalpy (kJ/mol)
N#C[C-]1CCCC(F)O1,C,1546.6

**CCC(O)C(C)O**

ion formed,atom,deprotonation enthalpy (kJ/mol)
CCC([O-])C(C)O,O,1509.2
CCC(O)C(C)[O-],O,1511.8